Conformers (computed, isolated molecules, atoms numbered as in the SMILES, hydrogens last, from a machine-learned potential, ±0.1 kcal/mol)

C[C@@]1(CO)[C@@H]([Si](C)(C)C)CCC[C@@H]2OCCC[C@@]21N:

conformer: shape, energy above the lowest (kcal/mol)
1: C1-C2-C3-O4 -62°; C2-C3-O4-H25 -38°; C2-C5-Si6-C7 60°; C17-C18-N19-H49 179°; C12 on C13 axial; N19 on C18 axial; C2 on C18 equatorial; hydrogen bond O4-H···N19 1.82 Å, 0.00
2: C1-C2-C3-O4 -65°; C2-C3-O4-H25 4°; C2-C5-Si6-C7 -67°; C17-C18-N19-H49 -19°; C12 on C13 axial; N19 on C18 axial; C2 on C18 equatorial; hydrogen bond O4-H···N19 1.94 Å; hydrogen bond N19-H···O14 2.22 Å, 3.72
3: C1-C2-C3-O4 50°; C2-C3-O4-H25 -68°; C2-C5-Si6-C7 72°; C17-C18-N19-H49 -34°; C12 on C13 axial; N19 on C18 axial; C2 on C18 equatorial; hydrogen bond N19-H···O14 2.20 Å, 3.72
4: C1-C2-C3-O4 -55°; C2-C3-O4-H25 -60°; C2-C5-Si6-C7 51°; C17-C18-N19-H49 176°; C12 on C13 axial; N19 on C18 axial; C2 on C18 equatorial; hydrogen bond O4-H···N19 1.87 Å, 4.24
5: C1-C2-C3-O4 -177°; C2-C3-O4-H25 -168°; C2-C5-Si6-C7 174°; C17-C18-N19-H49 75°; C12 on C13 axial; N19 on C18 axial; C2 on C18 equatorial; hydrogen bond N19-H···O14 2.24 Å, 4.67

C[C@@]1(CO)[C@@H]([Si](C)(C)C)CCC[C@@H]2OCCC[C@]21N:

1: C1-C2-C3-O4 -177°; C2-C3-O4-H25 33°; C2-C5-Si6-C7 -69°; C17-C18-N19-H49 -176°; C12 on C13 equatorial; N19 on C18 axial; C2 on C18 equatorial; hydrogen bond O4-H···N19 1.83 Å, 0.00
2: C1-C2-C3-O4 162°; C2-C3-O4-H25 49°; C2-C5-Si6-C7 -45°; C17-C18-N19-H49 29°; C12 on C13 equatorial; N19 on C18 axial; C2 on C18 equatorial; hydrogen bond O4-H···N19 1.93 Å; hydrogen bond N19-H···O14 2.27 Å, 1.39
3: C1-C2-C3-O4 -177°; C2-C3-O4-H25 -163°; C2-C5-Si6-C7 -72°; C17-C18-N19-H49 -66°; C12 on C13 equatorial; N19 on C18 axial; C2 on C18 equatorial; hydrogen bond N19-H···O4 2.26 Å, 4.61
4: C1-C2-C3-O4 -44°; C2-C3-O4-H25 -54°; C2-C5-Si6-C7 -171°; C17-C18-N19-H49 -50°; C12 on C13 equatorial; N19 on C18 axial; C2 on C18 equatorial; hydrogen bond O4-H···N19 1.97 Å, 4.70
5: C1-C2-C3-O4 53°; C2-C3-O4-H25 175°; C2-C5-Si6-C7 -169°; C17-C18-N19-H49 -74°; C12 on C13 equatorial; N19 on C18 axial; C2 on C18 equatorial; hydrogen bond N19-H···O14 2.25 Å, 5.30

C[C@@]1(CO)[C@@H]([Si](C)(C)C)CCC[C@H]2OCCC[C@@]21N:

1: C1-C2-C3-O4 -64°; C2-C3-O4-H25 -22°; C2-C5-Si6-C7 62°; C17-C18-N19-H49 -179°; C12 on C13 equatorial; N19 on C18 axial; C2 on C18 equatorial; hydrogen bond O4-H···N19 1.96 Å, 0.00
2: C1-C2-C3-O4 50°; C2-C3-O4-H25 -73°; C2-C5-Si6-C7 -171°; C17-C18-N19-H49 178°; C12 on C13 equatorial; N19 on C18 axial; C2 on C18 equatorial, 3.45
3: C1-C2-C3-O4 -176°; C2-C3-O4-H25 -167°; C2-C5-Si6-C7 80°; C17-C18-N19-H49 -41°; C12 on C13 equatorial; N19 on C18 axial; C2 on C18 equatorial, 4.11
4: C1-C2-C3-O4 48°; C2-C3-O4-H25 -178°; C2-C5-Si6-C7 -171°; C17-C18-N19-H49 -177°; C12 on C13 equatorial; N19 on C18 axial; C2 on C18 equatorial, 4.20
5: C1-C2-C3-O4 51°; C2-C3-O4-H25 -64°; C2-C5-Si6-C7 73°; C17-C18-N19-H49 68°; C12 on C13 equatorial; N19 on C18 axial; C2 on C18 equatorial, 4.70

C[C@@]1(CO)[C@H]([Si](C)(C)C)CCC[C@@H]2OCCC[C@]21N:

1: C1-C2-C3-O4 -42°; C2-C3-O4-H25 -52°; C2-C5-Si6-C7 179°; C17-C18-N19-H49 -48°; C12 on C13 equatorial; N19 on C18 axial; C2 on C18 equatorial; hydrogen bond O4-H···N19 1.98 Å, 0.00
2: C1-C2-C3-O4 -163°; C2-C3-O4-H25 63°; C2-C5-Si6-C7 64°; C17-C18-N19-H49 49°; C12 on C13 equatorial; N19 on C18 axial; C2 on C18 equatorial; hydrogen bond O4-H···N19 1.95 Å; hydrogen bond N19-H···O14 2.22 Å, 0.72
3: C1-C2-C3-O4 165°; C2-C3-O4-H25 50°; C2-C5-Si6-C7 41°; C17-C18-N19-H49 -87°; C12 on C13 equatorial; N19 on C18 axial; C2 on C18 equatorial; hydrogen bond O4-H···N19 1.94 Å, 0.91
4: C1-C2-C3-O4 164°; C2-C3-O4-H25 47°; C2-C5-Si6-C7 41°; C17-C18-N19-H49 34°; hydrogen bond O4-H···N19 1.95 Å, 3.06